## Bonds broken and formed, calculated (gas phase, 298.15 K, bond dissociation enthalpies in kcal/mol, from a machine-learned potential, ±0.5 kcal/mol)

CCc1cccc(C(C)=O)c1 + Br -> CC(=O)c1cccc(C(C)Br)c1 + [H][H]: ΔH 12.0 kcal/mol
  broken: C-H in CCc1cccc(C(C)=O)c1 87.6, Br-H in Br 87.2
  formed: C-Br in CC(=O)c1cccc(C(C)Br)c1 58.7, H-H in [H][H] 104.1